Enthalpies of isomers of C12H17N3O3, calculated (gas phase, 298.15 K, machine-learned potential, ±3 kJ/mol)

isomer	relative enthalpy (kJ/mol)
COc1ccc([C@@H](N)C(=O)NCNC(C)=O)cc1	0
CCO[C@@H]1CCCCC[C@@H]1C#COc1nnno1	570